Distorted molecules, computed forces (eV/Å, ±0.009) and positions (Å). Atoms in the order of the SMILES, hydrogens last

CC(=O)CCCCl

Energy above the relaxed shape: 0.246 eV

C1: force (-0.003, 0.019, 0.000); at (1.270, 0.887, 1.910)
C2: force (-0.002, -0.030, 0.030); at (0.675, 0.801, 0.530)
O3: force (-0.016, 0.023, -0.025); at (0.356, 1.790, -0.094)
C4: force (0.022, 0.013, 0.000); at (0.505, -0.591, -0.040)
C5: force (-0.239, -0.344, 0.282); at (-0.251, -0.626, -1.356)
C6: force (-0.443, -0.834, 0.684); at (-1.711, -0.244, -1.234)
Cl7: force (1.187, 1.500, -1.404); at (-2.689, -1.494, -0.059)
H8: force (0.015, -0.016, 0.001); at (2.232, 0.375, 1.936)
H9: force (-0.010, 0.000, 0.001); at (0.618, 0.380, 2.621)
H10: force (-0.002, -0.002, -0.009); at (1.395, 1.925, 2.199)
H11: force (-0.029, -0.007, -0.006); at (0.015, -1.217, 0.708)
H12: force (0.015, 0.006, -0.006); at (1.507, -1.010, -0.165)
H13: force (-0.093, 0.050, -0.020); at (0.208, 0.078, -2.054)
H14: force (0.022, 0.039, -0.004); at (-0.177, -1.623, -1.791)
H15: force (-0.226, -0.252, 0.184); at (-2.209, -0.288, -2.197)
H16: force (-0.197, -0.163, 0.293); at (-1.833, 0.745, -0.807)

NC(=O)[C@@H](c1ccccc1)[C@H]1CO1

Energy above the relaxed shape: 9.458 eV

N1: force (8.942, -5.266, 1.168); at (-2.406, 1.374, 1.100)
C2: force (-10.096, 1.398, 3.149); at (-1.034, 0.977, 1.811)
O3: force (3.132, 0.890, -4.784); at (-1.300, 0.672, 3.034)
C4: force (6.446, 4.587, 7.092); at (-0.033, 0.907, 0.812)
C5: force (4.807, -12.759, -5.982); at (0.046, -0.334, 0.393)
C6: force (6.872, -4.499, 2.080); at (-0.799, -0.988, -0.587)
C7: force (4.279, 5.830, 5.220); at (-0.444, -2.410, -1.205)
C8: force (-6.414, 4.685, -0.233); at (0.838, -3.078, -0.976)
C9: force (1.493, 7.578, 5.869); at (1.745, -2.557, -0.200)
C10: force (-4.275, 0.538, -2.604); at (1.512, -1.213, 0.556)
C11: force (-1.501, 3.078, -3.031); at (0.257, 1.999, -0.084)
C12: force (-4.878, 0.658, 4.551); at (0.865, 2.033, -1.492)
O13: force (2.344, 0.618, -0.334); at (-0.679, 1.985, -1.207)
H14: force (-0.271, 3.484, -5.122); at (-2.406, 1.843, 0.324)
H15: force (-5.702, 1.098, 5.707); at (-2.946, 1.432, 1.799)
H16: force (-1.727, 0.127, -2.391); at (0.934, 0.958, 1.736)
H17: force (-4.549, 1.656, -1.301); at (-1.667, -0.543, -0.679)
H18: force (-3.384, -2.373, -3.176); at (-1.238, -2.610, -1.736)
H19: force (0.934, -5.753, -2.921); at (0.884, -3.910, -1.441)
H20: force (1.362, -1.829, -0.647); at (2.666, -2.779, 0.246)
H21: force (-0.348, -1.178, -0.209); at (2.272, -0.566, 1.055)
H22: force (0.058, 0.000, 0.623); at (0.251, 2.994, 0.335)
H23: force (1.690, -3.834, -2.113); at (1.074, 1.106, -1.744)
H24: force (0.786, 1.265, -0.613); at (1.140, 2.933, -1.921)

C=C/C=N\CCC(=O)O

Energy above the relaxed shape: 10.492 eV

C1: force (-11.639, 13.233, 11.863); at (-1.450, 2.178, 2.094)
C2: force (5.764, -7.640, -11.331); at (-0.702, 1.439, 1.630)
C3: force (5.475, -1.327, 6.953); at (-1.059, 1.099, 0.167)
N4: force (2.940, -2.631, -5.693); at (-0.490, 0.157, -0.347)
C5: force (-8.162, -4.974, 3.307); at (0.821, -0.487, -0.023)
C6: force (-1.263, -3.528, 19.510); at (0.828, -1.915, -1.035)
C7: force (13.823, -9.087, -12.479); at (1.100, -1.477, -2.168)
O8: force (-4.180, 4.141, 3.575); at (2.155, -2.243, -2.874)
O9: force (-5.845, 6.524, -2.387); at (0.360, -0.890, -2.880)
H10: force (-0.533, -1.054, -2.952); at (-1.292, 2.560, 3.270)
H11: force (1.283, -0.713, -0.181); at (-2.392, 2.665, 1.716)
H12: force (4.127, -2.122, 2.046); at (0.051, 1.044, 2.103)
H13: force (-5.583, 2.454, -2.473); at (-1.895, 1.474, -0.107)
H14: force (3.777, 2.795, -0.327); at (1.621, 0.075, -0.115)
H15: force (2.193, 0.467, -2.566); at (0.473, -0.851, 1.110)
H16: force (3.205, 1.002, -2.156); at (-0.287, -2.354, -0.586)
H17: force (-3.133, 1.080, -3.023); at (1.815, -2.464, -0.297)
H18: force (-2.246, 1.379, -1.687); at (-0.076, -0.471, -2.066)

C=C[C@@H](N)O/C=C/C

Energy above the relaxed shape: 2.112 eV

C1: force (-2.238, -2.585, -3.786); at (-0.453, -3.398, -0.826)
C2: force (4.618, 4.395, 7.147); at (0.088, -2.485, -0.179)
C3: force (-4.728, -0.908, -0.544); at (0.080, -0.966, -0.274)
N4: force (7.231, -3.648, -0.035); at (-1.141, -0.575, -1.204)
O5: force (0.432, -0.399, -2.804); at (-0.122, -0.467, 1.151)
C6: force (1.265, 2.981, -0.430); at (0.041, 0.870, 1.204)
C7: force (-0.853, -4.362, 0.174); at (0.490, 1.818, 0.270)
C8: force (-3.527, 1.358, 2.461); at (0.750, 3.200, 0.613)
H9: force (-1.132, 0.912, -1.469); at (-0.958, -3.181, -1.708)
H10: force (0.575, -1.774, 1.253); at (-0.385, -4.430, -0.788)
H11: force (-1.140, -0.003, -2.118); at (0.700, -2.704, 0.816)
H12: force (0.827, 0.634, -0.195); at (0.984, -0.601, -0.682)
H13: force (-4.227, -1.713, 2.262); at (-1.886, -0.920, -0.783)
H14: force (-0.376, 4.989, -0.368); at (-1.155, 0.346, -1.283)
H15: force (-0.048, -0.494, -0.452); at (-0.125, 1.275, 2.217)
H16: force (-0.142, 0.451, 1.065); at (0.682, 1.487, -0.784)
H17: force (2.648, 0.747, -0.700); at (1.720, 3.485, 0.488)
H18: force (0.090, -0.344, -2.078); at (0.549, 3.395, 1.754)
H19: force (0.721, -0.234, 0.616); at (0.069, 3.861, 0.016)

C[C@@H](CCCc1ccccc1)O[N+](=O)[O-]

Energy above the relaxed shape: 1.381 eV

C1: force (0.013, -0.019, -0.015); at (-1.483, -0.558, 2.599)
C2: force (0.003, -0.011, 0.026); at (-1.182, -0.904, 1.158)
C3: force (-0.028, 0.003, -0.017); at (0.265, -1.301, 0.939)
C4: force (0.031, 0.051, -0.002); at (0.598, -1.737, -0.485)
C5: force (-0.236, 0.256, 0.075); at (0.243, -0.701, -1.558)
C6: force (3.624, -2.984, -0.728); at (0.887, 0.639, -1.317)
C7: force (0.764, -0.688, -0.175); at (2.278, 0.768, -1.331)
C8: force (0.097, 0.049, 0.001); at (2.884, 1.991, -1.079)
C9: force (0.659, 0.753, 0.151); at (2.107, 3.115, -0.809)
C10: force (3.259, 3.584, 0.701); at (0.723, 3.002, -0.797)
C11: force (-11.566, -1.057, 0.025); at (0.336, 1.788, -1.050)
O12: force (0.019, -0.015, 0.010); at (-1.946, -2.074, 0.753)
N13: force (-0.048, 0.004, -0.010); at (-3.280, -1.819, 0.432)
O14: force (0.009, -0.016, 0.003); at (-3.658, -0.672, 0.436)
O15: force (0.022, 0.016, 0.006); at (-3.897, -2.816, 0.174)
H16: force (-0.005, 0.005, 0.005); at (-0.885, 0.302, 2.896)
H17: force (0.005, 0.004, -0.006); at (-2.533, -0.308, 2.734)
H18: force (-0.004, 0.006, 0.009); at (-1.229, -1.398, 3.245)
H19: force (-0.007, 0.033, -0.032); at (-1.457, -0.084, 0.501)
H20: force (0.007, -0.009, 0.007); at (0.521, -2.102, 1.635)
H21: force (0.011, 0.007, 0.009); at (0.870, -0.434, 1.212)
H22: force (-0.007, 0.019, -0.013); at (0.085, -2.671, -0.712)
H23: force (0.001, -0.009, 0.002); at (1.668, -1.946, -0.532)
H24: force (-0.019, 0.047, 0.004); at (-0.839, -0.577, -1.614)
H25: force (0.025, 0.065, 0.024); at (0.559, -1.089, -2.529)
H26: force (0.139, 0.017, -0.005); at (2.890, -0.099, -1.545)
H27: force (-0.038, 0.003, 0.007); at (3.962, 2.071, -1.100)
H28: force (0.134, 0.015, -0.005); at (2.578, 4.067, -0.613)
H29: force (-0.209, -0.348, -0.069); at (0.109, 3.869, -0.596)
H30: force (3.346, 0.216, 0.014); at (-0.960, 1.696, -1.050)

N#CC=C=COc1ccccc1

Energy above the relaxed shape: 2.560 eV

N1: force (0.006, 0.090, 0.064); at (3.182, 2.609, 0.217)
C2: force (0.021, -0.247, -0.155); at (2.866, 1.687, -0.409)
C3: force (0.497, 0.678, -0.335); at (2.454, 0.559, -1.193)
C4: force (2.784, 8.500, -5.079); at (2.087, -0.565, -0.621)
C5: force (3.677, -12.499, 5.247); at (1.543, -1.422, -0.034)
O6: force (-3.169, 0.714, 0.638); at (0.518, -1.980, 0.483)
C7: force (-2.097, 0.132, 0.438); at (-0.453, -0.988, 0.393)
C8: force (0.003, 0.057, 0.047); at (-1.584, -1.261, -0.359)
C9: force (-0.008, 0.047, -0.047); at (-2.599, -0.311, -0.419)
C10: force (-0.011, -0.026, -0.017); at (-2.471, 0.895, 0.261)
C11: force (0.022, -0.015, -0.040); at (-1.326, 1.151, 1.010)
C12: force (-0.002, -0.040, 0.077); at (-0.309, 0.207, 1.084)
H13: force (0.117, -0.027, 0.015); at (2.438, 0.689, -2.267)
H14: force (-1.820, 2.640, -0.886); at (2.484, -2.427, 0.244)
H15: force (-0.013, -0.013, 0.014); at (-1.659, -2.205, -0.879)
H16: force (0.000, 0.004, 0.000); at (-3.486, -0.516, -0.999)
H17: force (0.012, -0.014, 0.004); at (-3.260, 1.631, 0.211)
H18: force (0.009, 0.004, 0.002); at (-1.223, 2.085, 1.543)
H19: force (-0.025, 0.012, 0.013); at (0.581, 0.392, 1.669)